Relaxed molecules: calculated positions (Å); atoms in no particular order

atom x y z
C1 -1.593 0.006 0.369
H2 -1.369 -0.586 2.397
C3 -1.458 0.354 1.847
H4 -0.124 1.447 3.157
C5 0.223 -0.334 -1.023
N6 -0.485 -0.811 -0.089
H7 -0.255 2.122 1.532
C8 3.211 -1.542 -2.928
C9 2.121 -0.585 -2.520
H10 1.481 -1.944 -1.088
H11 -3.604 0.484 2.163
H12 3.977 -0.991 -3.461
C13 -0.211 1.190 2.100
N14 1.309 -1.046 -1.509
H15 -2.642 1.330 3.376
H16 -2.512 -0.566 0.222
C17 -2.708 1.087 2.317
H18 3.647 -2.048 -2.068
H19 0.691 0.656 1.806
H20 2.793 -2.297 -3.593
H21 0.071 0.625 -1.515
H22 -2.834 2.022 1.768
O23 1.951 0.494 -3.046
H24 -1.681 0.936 -0.213

Bonds of each atom but hydrogen, with their lengths:
C1: C3 1.524, N6 1.451, H16 1.092, H24 1.101
C3: C1 1.524, H2 1.093, C13 1.522, C17 1.523
C5: N6 1.265, N14 1.387, H21 1.089
N6: C1 1.451, C5 1.265
C8: C9 1.507, H12 1.084, H18 1.089, H20 1.089
C9: C8 1.507, N14 1.376, O23 1.212
C13: C3 1.522, H4 1.091, H7 1.092, H19 1.089
N14: C5 1.387, C9 1.376, H10 1.007
C17: C3 1.523, H11 1.091, H15 1.089, H22 1.092
O23: C9 1.212

Double bonds: C5=N6, C9=O23

SMILES: CC(=O)N/C=N/CC(C)C

Atoms in the order of the SMILES: C8, C9, O23, N14, C5, N6, C1, C3, C17, C13


atom x y z
H1 1.704 -2.773 -1.557
N2 -1.437 -0.159 -0.458
N3 -0.553 0.873 -2.756
H4 -1.395 2.121 4.814
C5 -1.017 0.414 1.893
H6 -2.878 -0.217 1.043
O7 2.104 0.000 -1.510
Cl8 1.353 2.821 4.882
H9 -2.698 0.808 3.167
O10 -0.406 -2.158 -0.801
H11 0.852 0.217 0.838
C12 0.350 0.624 1.706
C13 -0.241 -0.517 -2.527
C14 0.444 1.892 3.738
H15 2.141 1.529 2.480
H16 -1.645 -1.477 1.085
H17 1.451 -2.936 -3.323
S18 1.570 -0.695 -2.651
C19 -0.914 1.696 3.945
C20 -1.636 0.957 3.015
O21 1.907 -0.242 -3.972
H22 0.093 1.461 -2.238
C23 1.978 -2.403 -2.539
H24 3.052 -2.441 -2.711
C25 -0.707 -1.032 -1.171
C26 -1.814 -0.415 0.914
H27 -0.677 -1.140 -3.307
H28 -1.628 0.730 -0.889
C29 1.084 1.363 2.625
H30 -0.433 1.099 -3.734

Bonds of each atom but hydrogen, with their lengths:
N2: C25 1.343, C26 1.446, H28 1.006
N3: C13 1.443, H22 1.016, H30 1.011
C5: C12 1.396, C20 1.392, C26 1.510
O7: S18 1.439
Cl8: C14 1.731
O10: C25 1.223
C12: C5 1.396, H11 1.082, C29 1.389
C13: N3 1.443, S18 1.824, C25 1.524, H27 1.089
C14: Cl8 1.731, C19 1.388, C29 1.389
S18: O7 1.439, C13 1.824, O21 1.437, C23 1.760
C19: H4 1.080, C14 1.388, C20 1.390
C20: C5 1.392, H9 1.083, C19 1.390
O21: S18 1.437
C23: H1 1.085, H17 1.085, S18 1.760, H24 1.088
C25: N2 1.343, O10 1.223, C13 1.524
C26: N2 1.446, C5 1.510, H6 1.090, H16 1.089
C29: C12 1.389, C14 1.389, H15 1.080

Double bonds: O7=S18, O10=C25, S18=O21
Aromatic bonds: C5:C12, C5:C20, C12:C29, C14:C19, C14:C29, C19:C20

SMILES: CS(=O)(=O)[C@H](N)C(=O)NCc1ccc(Cl)cc1

Atoms in the order of the SMILES: C23, S18, O7, O21, C13, N3, C25, O10, N2, C26, C5, C12, C29, C14, Cl8, C19, C20


atom x y z
H1 2.605 -2.056 -1.500
O2 -0.365 -1.416 -0.299
C3 0.465 -2.092 -1.140
C4 0.413 -0.562 0.421
H5 2.538 -0.127 0.455
H6 0.441 0.920 1.908
C7 1.712 -0.685 0.053
C8 -0.296 0.295 1.402
H9 -0.004 -2.812 -1.783
N10 -1.606 2.676 -0.868
C11 -1.319 1.207 0.765
H12 -0.820 -0.297 2.150
N13 -2.289 3.385 -1.407
N14 -0.768 1.915 -0.337
O15 -2.452 1.338 1.150
C16 1.746 -1.688 -0.969

Bonds of each atom but hydrogen, with their lengths:
O2: C3 1.361, C4 1.361
C3: O2 1.361, H9 1.073, C16 1.354
C4: O2 1.361, C7 1.356, C8 1.483
C7: C4 1.356, H5 1.075, C16 1.432
C8: C4 1.483, H6 1.091, C11 1.511, H12 1.088
N10: N13 1.122, N14 1.250
C11: C8 1.511, N14 1.421, O15 1.204
N13: N10 1.122
N14: N10 1.250, C11 1.421
O15: C11 1.204
C16: H1 1.075, C3 1.354, C7 1.432

Double bonds: N10=N13, N10=N14, C11=O15
Aromatic bonds: O2:C3, O2:C4, C3:C16, C4:C7, C7:C16

SMILES: [N-]=[N+]=NC(=O)Cc1ccco1

Atoms in the order of the SMILES: N13, N10, N14, C11, O15, C8, C4, C7, C16, C3, O2


atom x y z
F1 1.853 0.201 -0.210
O2 -0.352 0.058 1.925
H3 -1.627 -1.400 -1.339
H4 0.506 -2.585 -1.214
C5 -0.903 -1.086 -0.587
C6 -0.306 2.323 1.196
F7 2.760 -1.747 -0.600
H8 -2.128 0.671 -0.336
C9 -0.547 0.849 1.027
H10 0.701 -1.052 -2.053
C11 0.480 -1.503 -1.085
H12 1.459 -1.419 0.876
H13 -0.596 1.007 -1.104
C14 -1.067 0.404 -0.326
H15 -1.159 2.897 0.836
H16 -1.139 -1.626 0.330
H17 -0.108 2.554 2.238
H18 0.556 2.602 0.590
C19 1.618 -1.149 -0.167

Bonds of each atom but hydrogen, with their lengths:
F1: C19 1.371
O2: C9 1.212
C5: H3 1.090, C11 1.528, C14 1.522, H16 1.090
C6: C9 1.503, H15 1.089, H17 1.086, H18 1.090
F7: C19 1.360
C9: O2 1.212, C6 1.503, C14 1.516
C11: H4 1.090, C5 1.528, H10 1.091, C19 1.504
C14: C5 1.522, H8 1.094, C9 1.516, H13 1.091
C19: F1 1.371, F7 1.360, C11 1.504, H12 1.089

Double bond: O2=C9

SMILES: CC(=O)CCCC(F)F

Atoms in the order of the SMILES: C6, C9, O2, C14, C5, C11, C19, F1, F7


atom x y z
N1 -3.015 1.720 -2.716
H2 0.804 1.853 2.344
H3 0.170 -1.633 2.464
H4 -0.915 -1.849 1.093
H5 -1.818 -1.511 -2.225
H6 2.636 -1.468 0.484
N7 -1.061 -0.985 -1.808
H8 -1.188 -0.534 2.245
H9 -0.451 -0.701 -2.565
C10 1.953 -0.992 -0.223
C11 -0.419 0.993 -0.512
C12 -0.420 -1.103 1.716
C13 -2.391 1.059 -2.000
H14 -2.226 -0.151 -0.320
H15 2.135 1.946 1.191
H16 -0.830 1.855 0.019
H17 0.196 1.403 -1.319
C18 -1.570 0.195 -1.119
Si19 0.668 0.010 0.684
H20 2.552 -0.362 -0.883
H21 1.485 -1.770 -0.823
C22 1.524 1.259 1.780
H23 2.183 0.765 2.495

Bonds of each atom but hydrogen, with their lengths:
N1: C13 1.157
N7: H5 1.012, H9 1.013, C18 1.458
C10: H6 1.092, Si19 1.865, H20 1.091, H21 1.088
C11: H16 1.093, H17 1.094, C18 1.526, Si19 1.892
C12: H3 1.090, H4 1.091, H8 1.092, Si19 1.867
C13: N1 1.157, C18 1.482
C18: N7 1.458, C11 1.526, C13 1.482, H14 1.090
Si19: C10 1.865, C11 1.892, C12 1.867, C22 1.869
C22: H2 1.091, H15 1.092, Si19 1.869, H23 1.091

Triple bond: N1#C13

SMILES: C[Si](C)(C)C[C@H](N)C#N

Atoms in the order of the SMILES: C12, Si19, C22, C10, C11, C18, N7, C13, N1


atom x y z
H1 1.134 1.620 -2.023
H2 1.990 0.044 0.437
C3 -0.044 -0.001 -0.334
H4 -0.516 -0.380 -1.240
H5 -2.648 -0.117 1.102
H6 2.127 -1.604 -1.131
H7 2.015 2.295 -0.628
C8 1.487 0.107 -0.532
H9 -2.567 -1.571 0.047
C10 -0.086 1.533 -0.204
H11 -0.927 2.043 -0.664
O12 2.085 -0.713 -1.490
H13 0.009 1.831 0.838
H14 -2.540 -1.745 1.824
C15 1.274 1.567 -0.945
O16 -0.094 -0.399 2.238
S17 -0.485 -1.043 1.017
C18 -2.248 -1.121 0.983
O19 0.033 -2.348 0.704

Bonds of each atom but hydrogen, with their lengths:
C3: H4 1.090, C8 1.548, C10 1.540, S17 1.762
C8: H2 1.094, C3 1.548, O12 1.396, C15 1.532
C10: C3 1.540, H11 1.086, H13 1.088, C15 1.549
O12: H6 0.962, C8 1.396
C15: H1 1.088, H7 1.086, C8 1.532, C10 1.549
O16: S17 1.435
S17: C3 1.762, O16 1.435, C18 1.765, O19 1.439
C18: H5 1.087, H9 1.086, H14 1.087, S17 1.765
O19: S17 1.439

Double bonds: O16=S17, S17=O19

SMILES: CS(=O)(=O)[C@H]1CC[C@@H]1O

Atoms in the order of the SMILES: C18, S17, O19, O16, C3, C10, C15, C8, O12


atom x y z
C1 -2.118 -0.587 -0.639
C2 1.768 0.681 0.569
O3 -3.622 -2.267 -1.014
H4 1.055 2.654 0.097
H5 -0.061 -2.160 0.264
O6 -3.002 0.150 -1.016
N7 3.007 1.115 1.005
H8 -1.192 1.873 -0.595
H9 3.305 2.010 0.660
C10 -0.447 1.169 -0.253
C11 -0.773 -0.187 -0.210
H12 2.172 -1.394 0.957
O13 -2.297 -1.926 -0.579
C14 0.808 1.601 0.132
H15 -3.966 -1.371 -1.217
C16 0.182 -1.107 0.228
C17 1.438 -0.678 0.615
H18 3.740 0.428 0.997

Bonds of each atom but hydrogen, with their lengths:
C1: O6 1.211, C11 1.467, O13 1.352
C2: N7 1.383, C14 1.400, C17 1.399
O3: O13 1.436, H15 0.981
O6: C1 1.211
N7: C2 1.383, H9 1.004, H18 1.005
C10: H8 1.081, C11 1.395, C14 1.382
C11: C1 1.467, C10 1.395, C16 1.397
O13: C1 1.352, O3 1.436
C14: C2 1.400, H4 1.082, C10 1.382
C16: H5 1.081, C11 1.397, C17 1.383
C17: C2 1.399, H12 1.081, C16 1.383

Double bond: C1=O6
Aromatic bonds: C2:C14, C2:C17, C10:C11, C10:C14, C11:C16, C16:C17

SMILES: Nc1ccc(C(=O)OO)cc1

Atoms in the order of the SMILES: N7, C2, C14, C10, C11, C1, O6, O13, O3, C16, C17


atom x y z
H1 2.677 3.524 1.948
H2 -0.395 -0.682 -2.065
Cl3 -2.107 -4.336 -1.914
H4 -0.400 1.479 1.893
C5 -0.440 -0.110 0.026
C6 -0.574 -3.401 -1.931
H7 1.585 2.383 2.907
H8 -1.158 2.691 0.845
H9 -0.529 -0.504 1.045
C10 -0.299 2.022 0.945
C11 -0.466 -1.079 -1.059
H12 1.178 3.364 0.028
N13 -0.318 1.136 -0.208
H14 -0.651 -2.773 0.172
C15 1.784 2.917 1.987
C16 -0.569 -2.395 -0.840
H17 -0.496 -2.934 -2.908
C18 0.959 2.833 0.946
H19 0.219 -4.134 -1.812

Bonds of each atom but hydrogen, with their lengths:
Cl3: C6 1.796
C5: H9 1.096, C11 1.455, N13 1.274
C6: Cl3 1.796, C16 1.484, H17 1.086, H19 1.086
C10: H4 1.097, H8 1.093, N13 1.454, C18 1.497
C11: H2 1.084, C5 1.455, C16 1.338
N13: C5 1.274, C10 1.454
C15: H1 1.080, H7 1.082, C18 1.331
C16: C6 1.484, C11 1.338, H14 1.083
C18: C10 1.497, H12 1.083, C15 1.331

Double bonds: C5=N13, C11=C16, C15=C18

SMILES: C=CC/N=C/C=C/CCl

Atoms in the order of the SMILES: C15, C18, C10, N13, C5, C11, C16, C6, Cl3